Electron affinities of radicals, calculated (isolated molecules, 298.15 K, from a machine-learned potential, ±2 kJ/mol)

radical: anion; electron affinity (kJ/mol)
O=S(=O)([N]CO)c1cccc(F)c1: O=S(=O)([N-]CO)c1cccc(F)c1; 352